Vibrations (calculated, isolated molecules, harmonic)

**CC(=O)OC/C=C/CC=O, C7H10O3**

Harmonic vibrations (cm^-1): 27, 45, 60, 76, 87, 134, 162, 230, 270, 329, 356, 480, 494, 610, 654, 701, 727, 823, 855, 907, 984, 1002, 1005, 1026, 1060, 1073, 1116, 1158, 1227, 1271, 1297, 1316, 1334, 1367, 1404, 1418, 1422, 1451, 1481, 1488, 1492, 1730, 1784, 1796, 2928, 3013, 3067, 3068, 3080, 3143, 3144, 3162, 3171, 3182
Zero-point energy: 422.8 kJ/mol
Entropy at 298.15 K (vibrations below 60 cm^-1 counted as 60): 450.5 J/(mol K)
Rotational constants (GHz): 4.294, 0.440, 0.435

**CC(=O)OC/C=C/COS(=O)(=O)O, C6H10O6S**

Harmonic vibrations (cm^-1): 20, 21, 44, 65, 70, 94, 121, 156, 185, 228, 291, 303, 318, 378, 401, 443, 488, 513, 536, 562, 609, 612, 665, 808, 853, 855, 899, 961, 1000, 1006, 1008, 1022, 1068, 1074, 1123, 1177, 1179, 1239, 1256, 1274, 1300, 1326, 1336, 1400, 1412, 1426, 1479, 1481, 1488, 1491, 1516, 1733, 1798, 3068, 3069, 3076, 3129, 3142, 3144, 3164, 3175, 3183, 3790
Zero-point energy: 454.9 kJ/mol
Entropy at 298.15 K (vibrations below 60 cm^-1 counted as 60): 511.3 J/(mol K)
Rotational constants (GHz): 1.794, 0.216, 0.210

**CC(=O)OC/C=C\COS(=O)(=O)O, C6H10O6S**

Harmonic vibrations (cm^-1): 40, 50, 52, 68, 84, 112, 159, 182, 244, 265, 315, 329, 398, 415, 433, 502, 530, 556, 593, 611, 658, 669, 731, 758, 829, 872, 910, 925, 982, 1006, 1014, 1042, 1063, 1074, 1077, 1121, 1238, 1269, 1291, 1303, 1308, 1321, 1385, 1416, 1421, 1448, 1468, 1481, 1489, 1505, 1509, 1725, 1769, 3062, 3068, 3095, 3108, 3147, 3148, 3166, 3187, 3191, 3334
Zero-point energy: 457.7 kJ/mol
Entropy at 298.15 K (vibrations below 60 cm^-1 counted as 60): 490.3 J/(mol K)
Rotational constants (GHz): 1.204, 0.491, 0.401

**CC(=O)OC/C=C/CS(C)(=O)=O, C7H12O4S**

Harmonic vibrations (cm^-1): 24, 48, 77, 82, 94, 112, 157, 219, 240, 244, 278, 326, 335, 363, 390, 447, 480, 503, 563, 609, 658, 695, 776, 836, 873, 894, 961, 981, 984, 992, 1012, 1058, 1073, 1089, 1119, 1164, 1206, 1264, 1273, 1287, 1337, 1355, 1358, 1374, 1398, 1417, 1455, 1465, 1475, 1481, 1488, 1500, 1723, 1787, 3054, 3063, 3072, 3087, 3137, 3144, 3146, 3163, 3166, 3168, 3173, 3181
Zero-point energy: 502.1 kJ/mol
Entropy at 298.15 K (vibrations below 60 cm^-1 counted as 60): 487.2 J/(mol K)
Rotational constants (GHz): 1.413, 0.509, 0.442

**CC(C)(C)C/C=C/CBr, C8H15Br**

Harmonic vibrations (cm^-1): 24, 42, 106, 115, 200, 228, 268, 276, 288, 301, 327, 356, 390, 410, 466, 546, 618, 750, 838, 872, 909, 935, 952, 954, 961, 991, 1031, 1057, 1091, 1110, 1150, 1220, 1231, 1240, 1283, 1309, 1327, 1340, 1374, 1402, 1404, 1430, 1480, 1486, 1487, 1491, 1493, 1512, 1515, 1523, 1715, 3012, 3022, 3024, 3029, 3063, 3097, 3099, 3101, 3102, 3104, 3107, 3112, 3138, 3154, 3174
Zero-point energy: 557.2 kJ/mol
Entropy at 298.15 K (vibrations below 60 cm^-1 counted as 60): 445.6 J/(mol K)
Rotational constants (GHz): 2.550, 0.371, 0.353

**CC(C)(C)C/C=C/CC(=O)N=[N+]=[N-], C9H15N3O**

Harmonic vibrations (cm^-1): 15, 26, 38, 80, 93, 126, 156, 202, 227, 249, 273, 278, 303, 314, 342, 370, 406, 412, 484, 509, 531, 571, 601, 713, 762, 833, 893, 917, 931, 946, 952, 955, 960, 996, 1033, 1055, 1081, 1108, 1121, 1180, 1219, 1234, 1238, 1283, 1305, 1328, 1338, 1357, 1395, 1402, 1404, 1429, 1454, 1480, 1486, 1491, 1493, 1511, 1514, 1524, 1729, 1776, 2211, 3012, 3022, 3024, 3029, 3035, 3062, 3089, 3097, 3098, 3100, 3104, 3107, 3113, 3135, 3161
Zero-point energy: 615.1 kJ/mol
Entropy at 298.15 K (vibrations below 60 cm^-1 counted as 60): 506.8 J/(mol K)
Rotational constants (GHz): 2.023, 0.273, 0.261